Isomers (computed, gas phase, 298.15 K)

C18H26BrN2O2P (±0.3 kcal/mol)

isomer: ΔH relative to the lowest isomer listed (kcal/mol)
- C=CC[P@](C)[C@H]1CC[C@H]2C[C@H]([C@H](Br)Oc3c[nH]cc3C(N)=O)C[C@H]21: 0.0
- C=CC[P@](C)[C@@H]1CC[C@@H]2C[C@H]([C@@H](Br)Oc3c[nH]cc3C(N)=O)C[C@H]21: 7.2
- C=CC[P@](C)[C@@H]1CC[C@H]2C[C@H]([C@H](Br)Oc3c[nH]cc3C(N)=O)C[C@H]21: 2.2
- C=CC[P@](C)[C@@H]1CC[C@@H]2C[C@@H]([C@H](Br)Oc3c[nH]cc3C(N)=O)C[C@H]21: 8.6

C13H17NO2 (±0.7 kcal/mol)

- CC(=O)c1cccc(CO[C@H]2CCCN2)c1: 10.7
- COC(=O)C1CCN(c2ccccc2)CC1: 0.0